# Enthalpies of isomers, computed (gas phase, 298.15 K, from a machine-learned potential, ±1.1 kJ/mol)

## C13H16O2

isomer	ΔH relative to the lowest isomer listed (kJ/mol)
O=C(/C=C/CCO)CCc1ccccc1	0.0
O=C(/C=C\CCO)CCc1ccccc1	1.9

## C12H15NO3

isomer	ΔH relative to the lowest isomer listed (kJ/mol)
COCCOC(=O)/C=C/c1ccc(N)cc1	0.0
COCCOC(=O)/C=C\c1ccc(N)cc1	20.5